## Calculated bonds broken and formed (isolated molecules, 298.15 K, bond dissociation enthalpies in kcal/mol, ±0.5 kcal/mol)

C=CC(CCN)=NC + hydrogen fluoride, F → C=CC(CCF)=NC + ammonia, N
Broken: C-N in C=CC(CCN)=NC 86.6, F-H in hydrogen fluoride, F 136.3
Formed: C-F in C=CC(CCF)=NC 112.6, N-H in ammonia, N 107.2
ΔH = 222.9 - 219.8 = 3.1 kcal/mol